Computed deprotonation enthalpies of CCC(=O)NCC(C)=O (isolated molecules, 298.15 K, ±0.02 eV)

ion formed,atom,deprotonation enthalpy (eV)
CCC(=O)[N-]CC(C)=O,N,15.262
CCC(=O)N[CH-]C(C)=O,C,15.318
[CH2-]C(=O)CNC(=O)CC,C,15.436
C[CH-]C(=O)NCC(C)=O,C,16.116